Calculated reaction enthalpies from bond strengths (gas phase, 298.15 K, bond dissociation enthalpies in kJ/mol, from a machine-learned potential, ±3 kJ/mol):

CCC1CCC(=O)C(S(C)(=O)=O)C1 + OO (hydrogen peroxide) -> CC(O)C1CCC(=O)C(S(C)(=O)=O)C1 + O (water)
Broken: C-H in CCC1CCC(=O)C(S(C)(=O)=O)C1 404, O-O in OO (hydrogen peroxide) 210
Formed: C-O in CC(O)C1CCC(=O)C(S(C)(=O)=O)C1 389, H-O in O (water) 496
ΔH = 614 - 885 = -271 kJ/mol